**Calculated proton affinities (gas phase, 298.15 K, ±0.02 eV)**

C=CCCC(C=C)N(C)C

{"ion_formed": "C=CCCC(C=C)[NH+](C)C", "atom": "N", "proton_affinity_ev": 10.224}

C#CCC(=O)C=CCO

{"ion_formed": "C#CCC(=[OH+])C=CCO", "atom": "O", "proton_affinity_ev": 9.085}

O=Cc1cc(F)cs1

{"ion_formed": "[OH+]=Cc1cc(F)cs1", "atom": "O", "proton_affinity_ev": 8.586}

CC(C)(C)CC=Cc1cccc(C(=O)O)c1

{"ion_formed": "CC(C)(C)CC=Cc1cccc(C(O)=[OH+])c1", "atom": "O", "proton_affinity_ev": 8.690}

O=C1CCC(S)CC1O

{"ion_formed": "OC1CC(S)CCC1=[OH+]", "atom": "O", "proton_affinity_ev": 8.744}
{"ion_formed": "O=C1CCC([SH2+])CC1O", "atom": "S", "proton_affinity_ev": 8.058}

CC(=O)Nc1ccc2cc(C(C)C)oc2c1

{"ion_formed": "CC(=[OH+])Nc1ccc2cc(C(C)C)oc2c1", "atom": "O", "proton_affinity_ev": 9.362}

O=Cc1ccc2cc(Br)oc2c1

{"ion_formed": "[OH+]=Cc1ccc2cc(Br)oc2c1", "atom": "O", "proton_affinity_ev": 8.928}